**Bond strengths (calculated, isolated molecules, 298.15 K, ±0.5 kcal/mol)**

FC(F)N1CC1c1ccco1:

bond	radicals formed	bond dissociation enthalpy (kcal/mol)
C-F	[F] + F[CH]N1CC1c1ccco1	121.1
C-H	FC(F)N1CC1c1[c]cco1 + [H]	120.9
C-H	FC(F)N1CC1c1cc[c]o1 + [H]	120.0
C-H	FC(F)N1CC1c1c[c]co1 + [H]	119.9
C-C	FC(F)N1[CH]C1 + [c]1ccco1	118.7
C-H	FC(F)N1[CH]C1c1ccco1 + [H]	107.5
C-H	F[C](F)N1CC1c1ccco1 + [H]	101.0
C-H	FC(F)N1C[C]1c1ccco1 + [H]	97.2
C-N	F[CH]F + c1coc(C2C[N]2)c1	90.4

Cc1cocc1CN:

bond	radicals formed	bond dissociation enthalpy (kcal/mol)
C-H	Cc1[c]occ1CN + [H]	119.6
C-H	Cc1co[c]c1CN + [H]	119.3
C-C	[CH3] + NCc1[c]coc1	110.8
C-C	Cc1[c]coc1 + [CH2]N	102.5
N-H	Cc1cocc1C[NH] + [H]	100.7
C-H	[CH2]c1cocc1CN + [H]	90.7
C-H	Cc1cocc1[CH]N + [H]	84.7
C-N	[CH2]c1cocc1C + [NH2]	73.8

NCSCc1ccccc1:

bond	radicals formed	bond dissociation enthalpy (kcal/mol)
C-H	NCSCc1cc[c]cc1 + [H]	113.0
C-H	NCSCc1c[c]ccc1 + [H]	112.7
C-H	NCSCc1[c]cccc1 + [H]	112.3
N-H	[NH]CSCc1ccccc1 + [H]	100.2
C-C	[CH2]SCN + [c]1ccccc1	96.0
C-H	N[CH]SCc1ccccc1 + [H]	89.6
C-H	NCS[CH]c1ccccc1 + [H]	83.8
C-N	[NH2] + [CH2]SCc1ccccc1	80.6
C-S	[CH2]N + [S]Cc1ccccc1	69.8
C-S	NC[S] + [CH2]c1ccccc1	62.7

C=C(C)NC(=S)NC1CO1:

bond	radicals formed	bond dissociation enthalpy (kcal/mol)
C-H	[CH]=C(C)NC(=S)NC1CO1 + [H]	110.4
C-H	C=C(C)NC(=S)NC1[CH]O1 + [H]	102.1
C-H	C=C(C)NC(=S)N[C]1CO1 + [H]	101.9
C-C	C=[C]NC(=S)NC1CO1 + [CH3]	97.5
N-H	C=C(C)NC(=S)[N]C1CO1 + [H]	96.0
C-N	C=[C]C + [NH]C(=S)NC1CO1	91.7
C-H	[CH2]C(=C)NC(=S)NC1CO1 + [H]	90.0
N-H	C=C(C)[N]C(=S)NC1CO1 + [H]	89.4
C-N	C=C(C)NC([NH])=S + [CH]1CO1	87.6
C-N	C=C(C)N[C]=S + [NH]C1CO1	84.7
C-N	C=C(C)[NH] + S=[C]NC1CO1	76.5

C=COC(C=O)C=CC(F)(F)F:

bond	radicals formed	bond dissociation enthalpy (kcal/mol)
C-H	C=COC(C=O)C=[C]C(F)(F)F + [H]	115.4
C-F	C=COC(C=O)C=C[C](F)F + [F]	115.3
C-H	[CH]=COC(C=O)C=CC(F)(F)F + [H]	114.2
C-H	C=COC([C]=CC(F)(F)F)C=O + [H]	112.9
C-H	C=[C]OC(C=O)C=CC(F)(F)F + [H]	110.9
C-C	[CH]=CC(C=O)OC=C + F[C](F)F	109.9
C-O	[CH]=C + [O]C(C=O)C=CC(F)(F)F	101.0
C-H	C=COC([C]=O)C=CC(F)(F)F + [H]	90.3
C-C	C=CO[CH]C=O + [CH]=CC(F)(F)F	89.1
C-H	C=CO[C](C=O)C=CC(F)(F)F + [H]	77.7
C-C	C=CO[CH]C=CC(F)(F)F + [CH]=O	63.9
C-O	C=C[O] + O=C[CH]C=CC(F)(F)F	45.3

C#Cc1ccc(CO)s1:

bond	radicals formed	bond dissociation enthalpy (kcal/mol)
C-C	[C]#C + OCc1cc[c]s1	144.0
C-H	[C]#Cc1ccc(CO)s1 + [H]	126.3
C-H	C#Cc1[c]cc(CO)s1 + [H]	116.5
C-H	C#Cc1c[c]c(CO)s1 + [H]	115.7
O-H	C#Cc1ccc(C[O])s1 + [H]	106.1
C-C	C#Cc1cc[c]s1 + [CH2]O	104.0
C-H	C#Cc1ccc([CH]O)s1 + [H]	81.2
C-O	C#Cc1ccc([CH2])s1 + [OH]	77.2